Conformers, calculated (gas phase, atoms numbered as in the SMILES, hydrogens last, ±0.4 kJ/mol):

C[C@](CCN)(CC(N)=O)C[C@H]1C[C@@]2(C(F)(F)F)CCCC[C@H]2S1

| conformer | shape | relative energy (kJ/mol) |
| --- | --- | --- |
| 1 | C1-C2-C3-C4 -66°; C2-C3-C4-N5 -99°; C3-C4-N5-H31 -72°; C1-C2-C6-C7 -166°; C2-C6-C7-N8 -92°; hydrogen bond N8-H···N5 2.03 Å | 0.0 |
| 2 | C1-C2-C3-C4 67°; C2-C3-C4-N5 -176°; C3-C4-N5-H31 57°; C1-C2-C6-C7 51°; C2-C6-C7-N8 -116°; C12 on C13 equatorial; C14 on C13 axial; S23 on C22 axial | 3.7 |
| 3 | C1-C2-C3-C4 52°; C2-C3-C4-N5 179°; C3-C4-N5-H31 -59°; C1-C2-C6-C7 178°; C2-C6-C7-N8 -106° | 7.6 |
| 4 | C1-C2-C3-C4 -80°; C2-C3-C4-N5 57°; C3-C4-N5-H31 63°; C1-C2-C6-C7 -173°; C2-C6-C7-N8 122° | 8.7 |
| 5 | C1-C2-C3-C4 62°; C2-C3-C4-N5 178°; C3-C4-N5-H31 -58°; C1-C2-C6-C7 -178°; C2-C6-C7-N8 -172° | 9.6 |

C[C@](CCN)(CC(N)=O)C[C@H]1C[C@@]2(C(F)(F)F)CCCC[C@@H]2S1

| conformer | shape | relative energy (kJ/mol) |
| --- | --- | --- |
| 1 | C1-C2-C3-C4 -178°; C2-C3-C4-N5 90°; C3-C4-N5-H31 169°; C1-C2-C6-C7 -148°; C2-C6-C7-N8 -94°; C12 on C13 equatorial; C14 on C13 axial; S23 on C22 equatorial; hydrogen bond N8-H···N5 1.96 Å | 0.0 |
| 2 | C1-C2-C3-C4 65°; C2-C3-C4-N5 -179°; C3-C4-N5-H31 59°; C1-C2-C6-C7 -68°; C2-C6-C7-N8 -165°; C12 on C13 equatorial; C14 on C13 axial; S23 on C22 equatorial | 3.4 |
| 3 | C1-C2-C3-C4 -53°; C2-C3-C4-N5 -177°; C3-C4-N5-H31 -175°; C1-C2-C6-C7 -68°; C2-C6-C7-N8 -106°; C12 on C13 equatorial; C14 on C13 axial; S23 on C22 equatorial | 9.4 |
| 4 | C1-C2-C3-C4 57°; C2-C3-C4-N5 167°; C3-C4-N5-H31 173°; C1-C2-C6-C7 47°; C2-C6-C7-N8 -113°; C12 on C13 equatorial; C14 on C13 axial; S23 on C22 equatorial | 11.2 |
| 5 | C1-C2-C3-C4 76°; C2-C3-C4-N5 -68°; C3-C4-N5-H31 66°; C1-C2-C6-C7 58°; C2-C6-C7-N8 -173°; C12 on C13 equatorial; C14 on C13 axial; S23 on C22 equatorial | 17.1 |

CS(=O)(=O)[C@H]1CC[C@H](C(=O)O)C1

| conformer | shape | relative energy (kJ/mol) |
| --- | --- | --- |
| 1 | C1-S2-C5-C6 -180°; C7-C8-C9-O10 -98°; C8-C9-O11-H22 -178° | 0.0 |
| 2 | C1-S2-C5-C6 62°; C7-C8-C9-O10 -86°; C8-C9-O11-H22 -178° | 3.8 |
| 3 | C1-S2-C5-C6 178°; C7-C8-C9-O10 -102°; C8-C9-O11-H22 -177° | 4.4 |
| 4 | C1-S2-C5-C6 173°; C7-C8-C9-O10 -14°; C8-C9-O11-H22 178° | 5.5 |
| 5 | C1-S2-C5-C6 67°; C7-C8-C9-O10 -92°; C8-C9-O11-H22 -177° | 7.4 |

CS(=O)(=O)[C@H]1CC[C@@H](C(=O)O)C1

| conformer | shape | relative energy (kJ/mol) |
| --- | --- | --- |
| 1 | C1-S2-C5-C6 -165°; C7-C8-C9-O10 140°; C8-C9-O11-H22 -179° | 0.0 |
| 2 | C1-S2-C5-C6 -58°; C7-C8-C9-O10 99°; C8-C9-O11-H22 178° | 0.0 |
| 3 | C1-S2-C5-C6 57°; C7-C8-C9-O10 -7°; C8-C9-O11-H22 -177° | 0.4 |
| 4 | C1-S2-C5-C6 -57°; C7-C8-C9-O10 71°; C8-C9-O11-H22 178° | 3.3 |
| 5 | C1-S2-C5-C6 61°; C7-C8-C9-O10 7°; C8-C9-O11-H22 -178° | 4.2 |

C=C(C)/C(O)=C/C(=O)CN

| conformer | shape | relative energy (kJ/mol) |
| --- | --- | --- |
| 1 | C1-C2-C4-O5 0°; C2-C4-O5-H16 180°; C4-C6-C7-O8 0°; C6-C7-C9-N10 180°; C7-C9-N10-H20 57°; hydrogen bond O5-H···O8 1.66 Å | 0.0 |
| 2 | C1-C2-C4-O5 0°; C2-C4-O5-H16 -180°; C4-C6-C7-O8 -1°; C6-C7-C9-N10 164°; C7-C9-N10-H20 150°; hydrogen bond O5-H···O8 1.66 Å | 3.7 |
| 3 | C1-C2-C4-O5 1°; C2-C4-O5-H16 180°; C4-C6-C7-O8 1°; C6-C7-C9-N10 23°; C7-C9-N10-H20 75°; hydrogen bond O5-H···O8 1.63 Å | 5.4 |
| 4 | C1-C2-C4-O5 149°; C2-C4-O5-H16 180°; C4-C6-C7-O8 0°; C6-C7-C9-N10 178°; C7-C9-N10-H20 53°; hydrogen bond O5-H···O8 1.65 Å | 6.8 |
| 5 | C1-C2-C4-O5 -151°; C2-C4-O5-H16 -179°; C4-C6-C7-O8 -1°; C6-C7-C9-N10 164°; C7-C9-N10-H20 149°; hydrogen bond O5-H···O8 1.64 Å | 10.5 |

C=C(C)/C(O)=C\C(=O)CN

| conformer | shape | relative energy (kJ/mol) |
| --- | --- | --- |
| 1 | C1-C2-C4-O5 63°; C2-C4-O5-H16 -1°; C4-C6-C7-O8 0°; C6-C7-C9-N10 -179°; C7-C9-N10-H20 -56° | 0.0 |
| 2 | C1-C2-C4-O5 -66°; C2-C4-O5-H16 2°; C4-C6-C7-O8 1°; C6-C7-C9-N10 -179°; C7-C9-N10-H20 -51° | 0.1 |
| 3 | C1-C2-C4-O5 -64°; C2-C4-O5-H16 1°; C4-C6-C7-O8 -1°; C6-C7-C9-N10 170°; C7-C9-N10-H20 17°; hydrogen bond N10-H···O8 2.15 Å | 2.9 |
| 4 | C1-C2-C4-O5 -66°; C2-C4-O5-H16 179°; C4-C6-C7-O8 2°; C6-C7-C9-N10 -179°; C7-C9-N10-H20 -55° | 6.1 |
| 5 | C1-C2-C4-O5 -115°; C2-C4-O5-H16 -177°; C4-C6-C7-O8 -176°; C6-C7-C9-N10 162°; C7-C9-N10-H20 -67° | 8.1 |